Conformers, computed (gas phase, atoms numbered as in the SMILES, hydrogens last, machine-learned potential, ±0.1 kcal/mol):

CN(C)CC(=O)C(=O)Cc1cccs1

conformer: shape | ΔE (kcal/mol)
1: C1-N2-C4-C5 158°; N2-C4-C5-O6 122°; C4-C5-C7-O8 -42°; C5-C7-C9-C10 -60°; C7-C9-C10-C11 102° | 0.00
2: C1-N2-C4-C5 -67°; N2-C4-C5-O6 -87°; C4-C5-C7-O8 24°; C5-C7-C9-C10 75°; C7-C9-C10-C11 -89° | 1.47
3: C1-N2-C4-C5 -167°; N2-C4-C5-O6 -1°; C4-C5-C7-O8 -22°; C5-C7-C9-C10 -73°; C7-C9-C10-C11 -72° | 1.95
4: C1-N2-C4-C5 -63°; N2-C4-C5-O6 -5°; C4-C5-C7-O8 31°; C5-C7-C9-C10 68°; C7-C9-C10-C11 -92° | 1.97
5: C1-N2-C4-C5 64°; N2-C4-C5-O6 0°; C4-C5-C7-O8 -33°; C5-C7-C9-C10 -68°; C7-C9-C10-C11 95° | 1.98

COC(=O)CC(=O)C(=O)CC(=O)O

1: C1-O2-C3-O4 0°; O2-C3-C5-C6 -166°; C3-C5-C6-O7 -113°; C5-C6-C8-O9 4°; C6-C8-C10-C11 -69° | 0.00
2: C1-O2-C3-O4 0°; O2-C3-C5-C6 -172°; C3-C5-C6-O7 -119°; C5-C6-C8-O9 25°; C6-C8-C10-C11 -171° | 0.68
3: C1-O2-C3-O4 -1°; O2-C3-C5-C6 -170°; C3-C5-C6-O7 -119°; C5-C6-C8-O9 22°; C6-C8-C10-C11 -176° | 0.71
4: C1-O2-C3-O4 3°; O2-C3-C5-C6 78°; C3-C5-C6-O7 6°; C5-C6-C8-O9 22°; C6-C8-C10-C11 65° | 0.83

COC(=O)CC(=O)C(=O)CC(F)F

1: C1-O2-C3-O4 0°; O2-C3-C5-C6 -176°; C3-C5-C6-O7 -118°; C5-C6-C8-O9 25°; C6-C8-C10-C11 -166° | 0.00
2: C1-O2-C3-O4 0°; O2-C3-C5-C6 171°; C3-C5-C6-O7 119°; C5-C6-C8-O9 -24°; C6-C8-C10-C11 -176° | 0.50
3: C1-O2-C3-O4 0°; O2-C3-C5-C6 172°; C3-C5-C6-O7 117°; C5-C6-C8-O9 -18°; C6-C8-C10-C11 68° | 0.74

COC(=O)CC(=O)C(=O)CC=O

1: C1-O2-C3-O4 1°; O2-C3-C5-C6 163°; C3-C5-C6-O7 114°; C5-C6-C8-O9 -3°; C6-C8-C10-C11 71° | 0.00
2: C1-O2-C3-O4 0°; O2-C3-C5-C6 173°; C3-C5-C6-O7 118°; C5-C6-C8-O9 -27°; C6-C8-C10-C11 -67° | 0.34
3: C1-O2-C3-O4 0°; O2-C3-C5-C6 177°; C3-C5-C6-O7 118°; C5-C6-C8-O9 -28°; C6-C8-C10-C11 -176° | 0.50

COC(=O)CC(=O)C(=O)CCC#N

1: C1-O2-C3-O4 -3°; O2-C3-C5-C6 -8°; C3-C5-C6-O7 120°; C5-C6-C8-O9 -23°; C6-C8-C10-C11 -161° | 0.00
2: C1-O2-C3-O4 3°; O2-C3-C5-C6 16°; C3-C5-C6-O7 -124°; C5-C6-C8-O9 25°; C6-C8-C10-C11 163° | 0.03
3: C1-O2-C3-O4 0°; O2-C3-C5-C6 177°; C3-C5-C6-O7 120°; C5-C6-C8-O9 -30°; C6-C8-C10-C11 -179° | 0.04
4: C1-O2-C3-O4 1°; O2-C3-C5-C6 174°; C3-C5-C6-O7 120°; C5-C6-C8-O9 -35°; C6-C8-C10-C11 -178° | 0.76
5: C1-O2-C3-O4 0°; O2-C3-C5-C6 172°; C3-C5-C6-O7 118°; C5-C6-C8-O9 -25°; C6-C8-C10-C11 -69° | 0.89

COC(=O)CC(=O)C(=O)CCC(=O)O

1: C1-O2-C3-O4 0°; O2-C3-C5-C6 174°; C3-C5-C6-O7 120°; C5-C6-C8-O9 -27°; C6-C8-C10-C11 180° | 0.00
2: C1-O2-C3-O4 0°; O2-C3-C5-C6 173°; C3-C5-C6-O7 120°; C5-C6-C8-O9 -26°; C6-C8-C10-C11 178° | 0.00
3: C1-O2-C3-O4 0°; O2-C3-C5-C6 177°; C3-C5-C6-O7 -117°; C5-C6-C8-O9 31°; C6-C8-C10-C11 -176° | 0.02
4: C1-O2-C3-O4 3°; O2-C3-C5-C6 81°; C3-C5-C6-O7 3°; C5-C6-C8-O9 14°; C6-C8-C10-C11 156° | 0.25
5: C1-O2-C3-O4 -1°; O2-C3-C5-C6 -168°; C3-C5-C6-O7 -119°; C5-C6-C8-O9 31°; C6-C8-C10-C11 60° | 0.54